Isomers (calculated, isolated molecules, 298.15 K):

C13H15N3S (±0.7 kcal/mol)

isomer: enthalpy above the lowest of these (kcal/mol)
- CN(C)c1nc(S)cc(Cc2ccccc2)n1: 0.0
- C=Cc1nc2cnc(C)c(SC)c2cc1NC: 15.6
- c1cc(CCN2CCc3ccsc3C2)cnn1: 41.4

C11H17NO2 (±0.6 kcal/mol)

- CC(C)C(O)(O)Cc1ccc(N)cc1: 0.0
- CC(C)(C)C(O)(O)Cc1ccncc1: 6.0

C13H16O2 (±0.2 kcal/mol)

- C=CO[C@@H](/C=C/COC)c1ccccc1: 0.0
- C=CO[C@@H](/C=C\COC)c1ccccc1: 1.4

C17H17F2N3OS (±0.3 kcal/mol)

- O=C(N[C@@H]1c2cc3ncncc3cc2C[C@H]1F)[C@@H]1CCS[C@@H](F)C1: 0.0
- O=C(N[C@@H]1c2cc3ncncc3cc2C[C@@H]1F)[C@@H]1CCS[C@@H](F)C1: 1.2
- O=C(N[C@@H]1c2cc3ncncc3cc2C[C@@H]1F)[C@H]1CCS[C@H](F)C1: 1.9
- O=C(N[C@@H]1c2cc3ncncc3cc2C[C@H]1F)[C@@H]1CCS[C@H](F)C1: 3.0

C12H19ClOSi (±0.7 kcal/mol)

- C[C@@H](C[Si](C)(C)C)c1cccc(Cl)c1O: 0.0
- C[Si](C)(C)[C@@H](Cl)CCOc1ccccc1: 12.2
- COc1ccc(C[C@@H](Cl)[Si](C)(C)C)cc1: 13.2

C9H12N2O4S2 (±0.7 kcal/mol)

- CS(=O)(=O)c1[nH]c([C@@H](C=O)CC(N)=O)cc1S: 0.0
- CSc1nsc(C(N)=O)c1OC1OCCCO1: 8.0
- O=S(=O)(N[C@@H]1CCSCO1)c1cccnc1O: 9.4
- NS(=O)(=O)c1cccc(NS(=O)(=O)C2CC2)c1: 27.2
- C=CSCS(=O)(=O)CC1(O)Cc2nonc2C1: 81.8